Calculated conformers (gas phase, atoms numbered as in the SMILES, hydrogens last, ±0.1 kcal/mol):

**N[C@H](O)CCc1ccccc1**

conformer	shape	relative energy (kcal/mol)
1	H12-N1-C2-O3 -67°; N1-C2-O3-H15 64°; N1-C2-C4-C5 -180°; C2-C4-C5-C6 60°; C4-C5-C6-C7 -105°	0.00
2	H12-N1-C2-O3 -51°; N1-C2-O3-H15 -64°; N1-C2-C4-C5 -177°; C2-C4-C5-C6 63°; C4-C5-C6-C7 -98°	0.45
3	H12-N1-C2-O3 -60°; N1-C2-O3-H15 -175°; N1-C2-C4-C5 -64°; C2-C4-C5-C6 -178°; C4-C5-C6-C7 -84°	0.88
4	H12-N1-C2-O3 -68°; N1-C2-O3-H15 59°; N1-C2-C4-C5 -64°; C2-C4-C5-C6 -178°; C4-C5-C6-C7 -87°	0.89
5	H12-N1-C2-O3 80°; N1-C2-O3-H15 41°; N1-C2-C4-C5 -62°; C2-C4-C5-C6 -60°; C4-C5-C6-C7 -66°	0.96

**NC[C@H](O)C[C@@H]1CO1**

conformer	shape	relative energy (kcal/mol)
1	H9-N1-C2-C3 162°; N1-C2-C3-O4 -54°; C2-C3-O4-H14 39°; C2-C3-C5-C6 -176°; C3-C5-C6-C7 147°; hydrogen bond O4-H···N1 2.18 Å	0.00
2	H9-N1-C2-C3 163°; N1-C2-C3-O4 -53°; C2-C3-O4-H14 37°; C2-C3-C5-C6 -66°; C3-C5-C6-C7 150°; hydrogen bond O4-H···N1 2.15 Å	0.25
3	H9-N1-C2-C3 161°; N1-C2-C3-O4 -53°; C2-C3-O4-H14 39°; C2-C3-C5-C6 -176°; C3-C5-C6-C7 -92°; hydrogen bond O4-H···N1 2.16 Å	0.57
4	H9-N1-C2-C3 57°; N1-C2-C3-O4 -61°; C2-C3-O4-H14 -175°; C2-C3-C5-C6 -176°; C3-C5-C6-C7 36°; hydrogen bond O4-H···O8 1.97 Å	0.79
5	H9-N1-C2-C3 85°; N1-C2-C3-O4 54°; C2-C3-O4-H14 -40°; C2-C3-C5-C6 -175°; C3-C5-C6-C7 148°; hydrogen bond O4-H···N1 2.19 Å	1.02

**NC[C@H](O)CCl**

conformer	shape	relative energy (kcal/mol)
1	H7-N1-C2-C3 88°; N1-C2-C3-O4 54°; C2-C3-O4-H12 -38°; C2-C3-C5-Cl6 -63°; hydrogen bond O4-H···N1 2.18 Å	0.00
2	H7-N1-C2-C3 -80°; N1-C2-C3-O4 -52°; C2-C3-O4-H12 36°; C2-C3-C5-Cl6 -66°; hydrogen bond O4-H···N1 2.13 Å	0.26
3	H7-N1-C2-C3 -63°; N1-C2-C3-O4 -59°; C2-C3-O4-H12 -178°; C2-C3-C5-Cl6 180°	1.21
4	H7-N1-C2-C3 59°; N1-C2-C3-O4 -63°; C2-C3-O4-H12 180°; C2-C3-C5-Cl6 179°	1.23
5	H7-N1-C2-C3 75°; N1-C2-C3-O4 -174°; C2-C3-O4-H12 -175°; C2-C3-C5-Cl6 -179°	1.41

**NC[C@H](O)CF**

conformer	shape	relative energy (kcal/mol)
1	H7-N1-C2-C3 87°; N1-C2-C3-O4 52°; C2-C3-O4-H12 -37°; C2-C3-C5-F6 -60°; hydrogen bond O4-H···N1 2.17 Å	0.00
2	H7-N1-C2-C3 162°; N1-C2-C3-O4 -54°; C2-C3-O4-H12 37°; C2-C3-C5-F6 -64°; hydrogen bond O4-H···N1 2.16 Å	0.17
3	H7-N1-C2-C3 58°; N1-C2-C3-O4 -63°; C2-C3-O4-H12 -179°; C2-C3-C5-F6 178°	1.09
4	H7-N1-C2-C3 -63°; N1-C2-C3-O4 -58°; C2-C3-O4-H12 -176°; C2-C3-C5-F6 178°	1.15
5	H7-N1-C2-C3 78°; N1-C2-C3-O4 -170°; C2-C3-O4-H12 -76°; C2-C3-C5-F6 67°	1.68